Bond lengths and angles, calculated (isolated molecules, atoms numbered as in the SMILES, hydrogens last):

**C=CO[C@H](/C=C/C#N)[Si](C)(C)C**

bond,length (Å)
C1=C2,1.331
C2-O3,1.363
O3-C4,1.427
C4-C5,1.486
C5=C6,1.339
C6-C7,1.428
C7#N8,1.159
C4-Si9,1.916
Si9-C10,1.861
Si9-C11,1.860
Si9-C12,1.866

angle,value (degrees)
C1-C2-O3,127.9
C2-O3-C4,117.2
O3-C4-C5,113.2
O3-C4-Si9,105.4
C5-C4-Si9,111.4
C4-C5-C6,124.4
C5-C6-C7,121.5
C6-C7-N8,179.3
C4-Si9-C10,107.0
C4-Si9-C11,107.8
C4-Si9-C12,107.7
C10-Si9-C11,111.4
C10-Si9-C12,111.3
C11-Si9-C12,111.4

**C=CO[C@H](/C=C\C#N)c1ccc(C(F)(F)F)cc1**

bond,length (Å)
C1=C2,1.331
C2-O3,1.362
O3-C4,1.418
C4-C5,1.499
C5=C6,1.337
C6-C7,1.430
C7#N8,1.159
C4-C9,1.516
C9:C10,1.393
C10:C11,1.388
C11:C12,1.391
C12-C13,1.500
C13-F14,1.342
C13-F15,1.337
C13-F16,1.337
C12:C17,1.390
C17:C18,1.389
C18:C9,1.391

angle,value (degrees)
C1-C2-O3,127.9
C2-O3-C4,116.6
O3-C4-C5,105.3
O3-C4-C9,112.7
C5-C4-C9,109.7
C4-C5-C6,124.6
C5-C6-C7,121.8
C6-C7-N8,178.7
C4-C9-C10,119.5
C4-C9-C18,120.6
C10-C9-C18,119.9
C9-C10-C11,120.2
C10-C11-C12,119.6
C11-C12-C13,119.6

**C=CO[C@H](/C=C\C#N)c1ccco1**

bond,length (Å)
C1=C2,1.332
C2-O3,1.361
O3-C4,1.426
C4-C5,1.503
C5=C6,1.337
C6-C7,1.431
C7#N8,1.159
C4-C9,1.484
C9:C10,1.356
C10:C11,1.432
C11:C12,1.354
C12:O13,1.359
O13:C9,1.362

angle,value (degrees)
C1-C2-O3,128.5
C2-O3-C4,116.7
O3-C4-C5,109.8
O3-C4-C9,107.8
C5-C4-C9,110.6
C4-C5-C6,124.9
C5-C6-C7,122.0
C6-C7-N8,179.0
C4-C9-C10,132.4
C4-C9-O13,117.1
C10-C9-O13,110.6
C9-C10-C11,106.1
C10-C11-C12,106.0
C11-C12-O13,110.8

**C=CO[C@H](/C=C/C(=C)C)C(F)F**

bond,length (Å)
C1=C2,1.331
C2-O3,1.361
O3-C4,1.413
C4-C5,1.499
C5=C6,1.336
C6-C7,1.461
C7=C8,1.341
C7-C9,1.499
C4-C10,1.521
C10-F11,1.359
C10-F12,1.350

angle,value (degrees)
C1-C2-O3,127.9
C2-O3-C4,117.3
O3-C4-C5,114.5
O3-C4-C10,104.7
C5-C4-C10,111.5
C4-C5-C6,123.8
C5-C6-C7,124.6
C6-C7-C8,119.4
C6-C7-C9,118.8
C8-C7-C9,121.8
C4-C10-F11,108.7
C4-C10-F12,111.1
F11-C10-F12,107.5

**C=CO[C@H](/C=C/C(=C)C)CC(C)=O**

bond,length (Å)
C1=C2,1.332
C2-O3,1.360
O3-C4,1.425
C4-C5,1.499
C5=C6,1.337
C6-C7,1.461
C7=C8,1.341
C7-C9,1.499
C4-C10,1.524
C10-C11,1.519
C11-C12,1.501
C11=O13,1.211

angle,value (degrees)
C1-C2-O3,128.1
C2-O3-C4,117.4
O3-C4-C5,113.2
O3-C4-C10,105.2
C5-C4-C10,111.1
C4-C5-C6,124.5
C5-C6-C7,124.9
C6-C7-C8,119.5
C6-C7-C9,118.9
C8-C7-C9,121.6
C4-C10-C11,109.7
C10-C11-C12,117.2
C10-C11-O13,120.0
C12-C11-O13,122.7